## Calculated conformers (isolated molecules, atoms numbered as in the SMILES, hydrogens last, ±0.1 kcal/mol)

### O=C(C/N=N/[C@@H]1C[C@H]2CCCC[C@H]21)Nc1cccc(C(=O)CO)n1

conformer	shape	relative energy (kcal/mol)
1	O1-C2-C3-N4 166°; C2-C3-N4-N5 -137°; N4-N5-C6-C7 -134°; O1-C2-N14-C15 -1°; C2-N14-C15-C16 0°; hydrogen bond O23-H···O21 2.01 Å	0.00
2	O1-C2-C3-N4 167°; C2-C3-N4-N5 -138°; N4-N5-C6-C7 -135°; O1-C2-N14-C15 -1°; C2-N14-C15-C16 3°; hydrogen bond N14-H···N4 2.12 Å; hydrogen bond O23-H···N24 2.03 Å	1.71
3	O1-C2-C3-N4 166°; C2-C3-N4-N5 -137°; N4-N5-C6-C7 -133°; O1-C2-N14-C15 -1°; C2-N14-C15-C16 2°; hydrogen bond N14-H···N4 2.13 Å; hydrogen bond O23-H···N24 2.05 Å	2.57
4	O1-C2-C3-N4 39°; C2-C3-N4-N5 -108°; N4-N5-C6-C7 -127°; O1-C2-N14-C15 2°; C2-N14-C15-C16 -2°; hydrogen bond O23-H···O21 2.02 Å	3.07
5	O1-C2-C3-N4 55°; C2-C3-N4-N5 -110°; N4-N5-C6-C7 -128°; O1-C2-N14-C15 0°; C2-N14-C15-C16 -1°; hydrogen bond O23-H···O21 2.02 Å	3.80

### COC(=O)N1CC[C@@H]1[C@@](C)(CO)CC=O

conformer	shape	relative energy (kcal/mol)
1	C1-O2-C3-O4 -3°; O2-C3-N5-C6 25°; C7-C8-C9-C10 62°; C8-C9-C11-O12 78°; C9-C11-O12-H29 -81°; hydrogen bond O12-H···O4 1.82 Å	0.00
2	C1-O2-C3-O4 -1°; O2-C3-N5-C6 31°; C7-C8-C9-C10 -50°; C8-C9-C11-O12 69°; C9-C11-O12-H29 80°; hydrogen bond O12-H···O15 2.12 Å	2.22
3	C1-O2-C3-O4 -2°; O2-C3-N5-C6 33°; C7-C8-C9-C10 -168°; C8-C9-C11-O12 78°; C9-C11-O12-H29 79°; hydrogen bond O12-H···O15 2.05 Å	2.38
4	C1-O2-C3-O4 1°; O2-C3-N5-C6 -154°; C7-C8-C9-C10 -52°; C8-C9-C11-O12 168°; C9-C11-O12-H29 -80°; hydrogen bond O12-H···O15 2.10 Å	2.83
5	C1-O2-C3-O4 2°; O2-C3-N5-C6 -155°; C7-C8-C9-C10 71°; C8-C9-C11-O12 -55°; C9-C11-O12-H29 85°	3.01

### COC(=O)N1CC[C@@H]1[C@](C)(CO)CC=O

conformer	shape	relative energy (kcal/mol)
1	C1-O2-C3-O4 -2°; O2-C3-N5-C6 30°; C7-C8-C9-C10 -46°; C8-C9-C11-O12 -57°; C9-C11-O12-H29 89°; hydrogen bond O12-H···O4 1.92 Å	0.00
2	C1-O2-C3-O4 -1°; O2-C3-N5-C6 30°; C7-C8-C9-C10 -41°; C8-C9-C11-O12 -60°; C9-C11-O12-H29 89°; hydrogen bond O12-H···O4 1.86 Å	0.30
3	C1-O2-C3-O4 -1°; O2-C3-N5-C6 30°; C7-C8-C9-C10 -45°; C8-C9-C11-O12 -57°; C9-C11-O12-H29 89°; hydrogen bond O12-H···O4 1.89 Å	0.40
4	C1-O2-C3-O4 -2°; O2-C3-N5-C6 26°; C7-C8-C9-C10 -58°; C8-C9-C11-O12 74°; C9-C11-O12-H29 -81°; hydrogen bond O12-H···O4 1.82 Å	3.19
5	C1-O2-C3-O4 -2°; O2-C3-N5-C6 33°; C7-C8-C9-C10 -165°; C8-C9-C11-O12 -59°; C9-C11-O12-H29 -176°	4.34

### N#Cc1ccc([C@@H](O)CC(=O)CC(F)F)cc1

conformer	shape	relative energy (kcal/mol)
1	C5-C6-C7-O8 -18°; C6-C7-O8-H21 -172°; C6-C7-C9-C10 179°; C7-C9-C10-O11 1°; C9-C10-C12-C13 147°; hydrogen bond O8-H···O11 2.12 Å	0.00
2	C5-C6-C7-O8 -15°; C6-C7-O8-H21 -173°; C6-C7-C9-C10 178°; C7-C9-C10-O11 2°; C9-C10-C12-C13 47°; hydrogen bond O8-H···O11 2.11 Å	0.94
3	C5-C6-C7-O8 170°; C6-C7-O8-H21 76°; C6-C7-C9-C10 -64°; C7-C9-C10-O11 -27°; C9-C10-C12-C13 54°; hydrogen bond O8-H···O11 1.98 Å	2.25
4	C5-C6-C7-O8 -11°; C6-C7-O8-H21 78°; C6-C7-C9-C10 -63°; C7-C9-C10-O11 -36°; C9-C10-C12-C13 86°; hydrogen bond O8-H···O11 1.98 Å	2.25
5	C5-C6-C7-O8 -5°; C6-C7-O8-H21 74°; C6-C7-C9-C10 -65°; C7-C9-C10-O11 -22°; C9-C10-C12-C13 53°; hydrogen bond O8-H···O11 2.00 Å	2.26